**Conformers (calculated, gas phase, atoms numbered as in the SMILES, hydrogens last, from a machine-learned potential, ±0.4 kJ/mol)**

CC(=O)C(=O)CC(=O)C(N)=O:

conformer,shape,ΔE (kJ/mol)
1,C1-C2-C4-O5 -14°; C2-C4-C6-C7 -39°; C4-C6-C7-O8 146°; C6-C7-C9-N10 -177°; C7-C9-N10-H17 -2°,0.00
2,C1-C2-C4-O5 -22°; C2-C4-C6-C7 -119°; C4-C6-C7-O8 -134°; C6-C7-C9-N10 177°; C7-C9-N10-H17 2°,2.28

C#CCNC(=O)N[N+](=O)[O-]:

conformer,shape,ΔE (kJ/mol)
1,C2-C3-N4-C5 175°; C3-N4-C5-O6 -1°; N4-C5-N7-N8 -20°; C5-N7-N8-O9 22°; hydrogen bond N4-H···O9 1.96 Å,0.00
2,C2-C3-N4-C5 -101°; C3-N4-C5-O6 -8°; N4-C5-N7-N8 -22°; C5-N7-N8-O9 22°; hydrogen bond N4-H···O9 1.93 Å,0.33
3,C2-C3-N4-C5 131°; C3-N4-C5-O6 -165°; N4-C5-N7-N8 67°; C5-N7-N8-O9 150°,25.09
4,C2-C3-N4-C5 -166°; C3-N4-C5-O6 3°; N4-C5-N7-N8 173°; C5-N7-N8-O9 -49°,27.62

Cc1cccc(Oc2ncco2)c1B(O)O:

conformer,shape,ΔE (kJ/mol)
1,C5-C6-O7-C8 -76°; C6-O7-C8-N9 0°; C6-C13-B14-O15 -160°; C13-B14-O15-H25 179°; C13-B14-O16-H26 -3°,0.00
2,C5-C6-O7-C8 -65°; C6-O7-C8-N9 1°; C6-C13-B14-O15 18°; C13-B14-O15-H25 -3°; C13-B14-O16-H26 179°,0.00
3,C5-C6-O7-C8 40°; C6-O7-C8-N9 -134°; C6-C13-B14-O15 -14°; C13-B14-O15-H25 3°; C13-B14-O16-H26 -179°,4.54
4,C5-C6-O7-C8 -120°; C6-O7-C8-N9 4°; C6-C13-B14-O15 48°; C13-B14-O15-H25 0°; C13-B14-O16-H26 9°,9.08
5,C5-C6-O7-C8 -127°; C6-O7-C8-N9 5°; C6-C13-B14-O15 -142°; C13-B14-O15-H25 -180°; C13-B14-O16-H26 -178°,18.67

NC(=O)[C@H]1C(=O)NC(=O)[C@H]1N:

conformer,shape,ΔE (kJ/mol)
1,H12-N1-C2-O3 175°; N1-C2-C4-C5 26°; C8-C10-N11-H17 -61°; hydrogen bond N1-H···O6 2.00 Å; hydrogen bond N11-H···O3 2.20 Å,0.00
2,H12-N1-C2-O3 10°; N1-C2-C4-C5 92°; C8-C10-N11-H17 56°; hydrogen bond N11-H···O3 2.17 Å,8.83
3,H12-N1-C2-O3 151°; N1-C2-C4-C5 -91°; C8-C10-N11-H17 -41°; hydrogen bond N1-H···N11 2.02 Å,22.93

NC(=O)[C@H]1C(=O)NC(=O)[C@@H]1N:

conformer,shape,ΔE (kJ/mol)
1,H12-N1-C2-O3 171°; N1-C2-C4-C5 36°; C8-C10-N11-H17 48°; hydrogen bond N1-H···O6 2.06 Å,0.00
2,H12-N1-C2-O3 10°; N1-C2-C4-C5 55°; C8-C10-N11-H17 68°; hydrogen bond N1-H···O6 2.15 Å,9.76
3,H12-N1-C2-O3 169°; N1-C2-C4-C5 37°; C8-C10-N11-H17 176°; hydrogen bond N1-H···O6 2.05 Å,13.04

CN(C)c1ccc2cccc([N+](=O)[O-])c2c1:

conformer,shape,ΔE (kJ/mol)
1,C1-N2-C4-C5 -171°; C10-C11-N12-O13 -146°,0.00
2,C1-N2-C4-C5 -47°; C10-C11-N12-O13 32°,0.30